# Calculated bonds broken and formed (isolated molecules, 298.15 K, bond dissociation enthalpies in kJ/mol, from a machine-learned potential, ±2 kJ/mol)

C#Cc1ccnc(S)c1 + N → Nc1ccnc(S)c1 + C#C: ΔH 25.1 kJ/mol
  broken: C-C in C#Cc1ccnc(S)c1 579.4, N-H in N 448.6
  formed: C-N in Nc1ccnc(S)c1 445.7, C-H in C#C 557.2

C=Cc1cc(C(C)=O)ccn1 + N → C=CN + CC(=O)c1ccncc1: ΔH 43.5 kJ/mol
  broken: C-C in C=Cc1cc(C(C)=O)ccn1 472.0, N-H in N 448.6
  formed: C-N in C=CN 427.3, C-H in CC(=O)c1ccncc1 449.8

C=Cc1cc(C=O)ccn1 + BrBr → O=Cc1ccnc(Br)c1 + C=CBr: ΔH 7.8 kJ/mol
  broken: C-C in C=Cc1cc(C=O)ccn1 472.5, Br-Br in BrBr 192.5
  formed: C-Br in O=Cc1ccnc(Br)c1 323.3, C-Br in C=CBr 333.9